**Computed conformers (gas phase, atoms numbered as in the SMILES, hydrogens last, from a machine-learned potential, ±0.1 kcal/mol)**

CC(=O)N[C@H]1C[C@H](NN)C[C@@H]1C(=O)Nc1ccccn1

| conformer | shape | relative energy (kcal/mol) |
| --- | --- | --- |
| 1 | C1-C2-N4-C5 -179°; C2-N4-C5-C6 178°; C6-C7-N8-N9 61°; C7-N8-N9-H30 -89°; C10-C11-C12-O13 -13°; hydrogen bond N14-H···O3 1.99 Å | 0.00 |
| 2 | C1-C2-N4-C5 -176°; C2-N4-C5-C6 175°; C6-C7-N8-N9 -65°; C7-N8-N9-H30 89°; C10-C11-C12-O13 -13°; hydrogen bond N14-H···O3 2.09 Å | 0.49 |
| 3 | C1-C2-N4-C5 -178°; C2-N4-C5-C6 177°; C6-C7-N8-N9 -64°; C7-N8-N9-H30 -89°; C10-C11-C12-O13 -7°; hydrogen bond N14-H···O3 1.96 Å | 0.67 |
| 4 | C1-C2-N4-C5 -175°; C2-N4-C5-C6 -57°; C6-C7-N8-N9 173°; C7-N8-N9-H30 -84°; C10-C11-C12-O13 -136° | 2.91 |
| 5 | C1-C2-N4-C5 174°; C2-N4-C5-C6 -55°; C6-C7-N8-N9 180°; C7-N8-N9-H30 32°; C10-C11-C12-O13 -8° | 4.01 |

CC(=O)N[C@H]1C[C@@H](NN)C[C@H]1C(=O)Nc1ccccn1

| conformer | shape | relative energy (kcal/mol) |
| --- | --- | --- |
| 1 | C1-C2-N4-C5 175°; C2-N4-C5-C6 -178°; C6-C7-N8-N9 -177°; C7-N8-N9-H30 83°; C10-C11-C12-O13 29°; hydrogen bond N8-H···O13 2.28 Å | 0.00 |
| 2 | C1-C2-N4-C5 174°; C2-N4-C5-C6 146°; C6-C7-N8-N9 -80°; C7-N8-N9-H30 -81°; C10-C11-C12-O13 11° | 0.03 |
| 3 | C1-C2-N4-C5 162°; C2-N4-C5-C6 163°; C6-C7-N8-N9 -168°; C7-N8-N9-H30 -90°; C10-C11-C12-O13 -157° | 2.18 |
| 4 | C1-C2-N4-C5 175°; C2-N4-C5-C6 75°; C6-C7-N8-N9 -63°; C7-N8-N9-H30 34°; C10-C11-C12-O13 52°; hydrogen bond N4-H···O13 2.01 Å | 2.96 |
| 5 | C1-C2-N4-C5 -180°; C2-N4-C5-C6 114°; C6-C7-N8-N9 62°; C7-N8-N9-H30 -84°; C10-C11-C12-O13 115°; hydrogen bond N4-H···O13 2.12 Å | 3.15 |

CC(=O)N[C@H]1C[C@H](NO)C[C@H]2NCC[C@@H]2CN1

| conformer | shape | relative energy (kcal/mol) |
| --- | --- | --- |
| 1 | C1-C2-N4-C5 -180°; C2-N4-C5-C6 162°; C6-C7-N8-O9 175°; C7-N8-O9-H27 -123° | 0.00 |
| 2 | C1-C2-N4-C5 172°; C2-N4-C5-C6 78°; C6-C7-N8-O9 58°; C7-N8-O9-H27 126° | 0.50 |
| 3 | C1-C2-N4-C5 177°; C2-N4-C5-C6 83°; C6-C7-N8-O9 71°; C7-N8-O9-H27 126° | 0.75 |
| 4 | C1-C2-N4-C5 -172°; C2-N4-C5-C6 76°; C6-C7-N8-O9 -177°; C7-N8-O9-H27 -127° | 1.30 |
| 5 | C1-C2-N4-C5 178°; C2-N4-C5-C6 78°; C6-C7-N8-O9 -67°; C7-N8-O9-H27 122° | 3.02 |

CC(=O)N[C@H]1C[C@H](NO)C[C@@H]2NCC[C@@H]2CN1

| conformer | shape | relative energy (kcal/mol) |
| --- | --- | --- |
| 1 | C1-C2-N4-C5 -171°; C2-N4-C5-C6 92°; C6-C7-N8-O9 59°; C7-N8-O9-H27 127°; hydrogen bond N8-H···O3 2.26 Å | 0.00 |
| 2 | C1-C2-N4-C5 -178°; C2-N4-C5-C6 159°; C6-C7-N8-O9 165°; C7-N8-O9-H27 129° | 0.72 |
| 3 | C1-C2-N4-C5 -180°; C2-N4-C5-C6 80°; C6-C7-N8-O9 163°; C7-N8-O9-H27 124° | 1.18 |
| 4 | C1-C2-N4-C5 -179°; C2-N4-C5-C6 104°; C6-C7-N8-O9 59°; C7-N8-O9-H27 123° | 1.57 |
| 5 | C1-C2-N4-C5 -170°; C2-N4-C5-C6 78°; C6-C7-N8-O9 54°; C7-N8-O9-H27 126° | 2.02 |

CC(=O)N[C@H]1C[C@@](O)(F)SCN1

| conformer | shape | relative energy (kcal/mol) |
| --- | --- | --- |
| 1 | C1-C2-N4-C5 177°; C2-N4-C5-C6 170°; C6-C7-O8-H20 -175°; N4 on C5 axial; O8 on C7 equatorial; F9 on C7 axial | 0.00 |
| 2 | C1-C2-N4-C5 175°; C2-N4-C5-C6 171°; C6-C7-O8-H20 -170°; N4 on C5 equatorial; O8 on C7 axial; F9 on C7 equatorial | 1.29 |
| 3 | C1-C2-N4-C5 174°; C2-N4-C5-C6 170°; C6-C7-O8-H20 -170°; N4 on C5 equatorial; O8 on C7 axial; F9 on C7 equatorial | 1.48 |
| 4 | C1-C2-N4-C5 173°; C2-N4-C5-C6 72°; C6-C7-O8-H20 -177° | 3.32 |
| 5 | C1-C2-N4-C5 -8°; C2-N4-C5-C6 151°; C6-C7-O8-H20 -177°; N4 on C5 axial; O8 on C7 equatorial; F9 on C7 axial | 5.63 |

CC(=O)N[C@H]1C[C@](O)(/N=N/c2cnoc2)[C@]2(C=O)NCS[C@@H]12

| conformer | shape | relative energy (kcal/mol) |
| --- | --- | --- |
| 1 | C1-C2-N4-C5 173°; C2-N4-C5-C6 72°; C6-C7-O8-H30 -136°; C6-C7-N9-N10 131°; N9-N10-C11-C12 177°; hydrogen bond O8-H···N10 1.92 Å; hydrogen bond N19-H···O18 2.09 Å | 0.00 |
| 2 | C1-C2-N4-C5 175°; C2-N4-C5-C6 72°; C6-C7-O8-H30 -138°; C6-C7-N9-N10 133°; N9-N10-C11-C12 178°; hydrogen bond O8-H···N10 1.93 Å; hydrogen bond N19-H···O18 2.09 Å | 0.03 |
| 3 | C1-C2-N4-C5 175°; C2-N4-C5-C6 132°; C6-C7-O8-H30 -132°; C6-C7-N9-N10 127°; N9-N10-C11-C12 -177°; hydrogen bond N4-H···O18 2.02 Å; hydrogen bond O8-H···N10 1.92 Å | 0.43 |
| 4 | C1-C2-N4-C5 177°; C2-N4-C5-C6 128°; C6-C7-O8-H30 -133°; C6-C7-N9-N10 128°; N9-N10-C11-C12 -176°; hydrogen bond N4-H···O18 2.01 Å; hydrogen bond O8-H···N10 1.92 Å | 0.44 |
| 5 | C1-C2-N4-C5 -179°; C2-N4-C5-C6 114°; C6-C7-O8-H30 -131°; C6-C7-N9-N10 131°; N9-N10-C11-C12 -180°; hydrogen bond N4-H···O18 2.02 Å; hydrogen bond O8-H···N10 1.91 Å | 1.84 |